## Conformers (calculated, isolated molecules, atoms numbered as in the SMILES, hydrogens last, machine-learned potential, ±0.4 kJ/mol)

### C=C[C@@]1(/C=C\c2cc(C(=O)O)ccc2NO)NCC[C@H]1C

conformer,shape,relative energy (kJ/mol)
1,C1-C2-C3-C4 -125°; C2-C3-C4-C5 30°; C4-C5-C6-C7 -120°; C7-C8-C9-O10 -179°; C8-C9-O11-H28 -180°; hydrogen bond N15-H···N17 2.01 Å,0.0
2,C1-C2-C3-C4 1°; C2-C3-C4-C5 115°; C4-C5-C6-C7 124°; C7-C8-C9-O10 -178°; C8-C9-O11-H28 -180°; hydrogen bond O16-H···N17 1.99 Å,5.0
3,C1-C2-C3-C4 -119°; C2-C3-C4-C5 114°; C4-C5-C6-C7 115°; C7-C8-C9-O10 -179°; C8-C9-O11-H28 -180°,5.8
4,C1-C2-C3-C4 -112°; C2-C3-C4-C5 -8°; C4-C5-C6-C7 -98°; C7-C8-C9-O10 -180°; C8-C9-O11-H28 180°,9.9
5,C1-C2-C3-C4 -5°; C2-C3-C4-C5 99°; C4-C5-C6-C7 -78°; C7-C8-C9-O10 -179°; C8-C9-O11-H28 -180°; hydrogen bond O16-H···N17 1.87 Å,19.8

### C=C[C@@]1(/C=N/O)CCSC[C@@H]1Cl

conformer,shape,relative energy (kJ/mol)
1,C1-C2-C3-C4 -22°; C2-C3-C4-N5 107°; C4-N5-O6-H17 -179°; C2 on C3 equatorial; C4 on C3 axial; Cl12 on C11 equatorial,0.0
2,C1-C2-C3-C4 -123°; C2-C3-C4-N5 111°; C4-N5-O6-H17 180°; C2 on C3 equatorial; C4 on C3 axial; Cl12 on C11 equatorial,4.4
3,C1-C2-C3-C4 129°; C2-C3-C4-N5 102°; C4-N5-O6-H17 -180°; C2 on C3 equatorial; C4 on C3 axial; Cl12 on C11 equatorial,5.8
4,C1-C2-C3-C4 16°; C2-C3-C4-N5 -133°; C4-N5-O6-H17 -178°; C2 on C3 equatorial; C4 on C3 axial; Cl12 on C11 equatorial,11.2

### C=C[C@@]1(/C=N\O)CCSC[C@@H]1Cl

conformer,shape,relative energy (kJ/mol)
1,C1-C2-C3-C4 -13°; C2-C3-C4-N5 79°; C4-N5-O6-H17 -180°; C2 on C3 equatorial; C4 on C3 axial; Cl12 on C11 equatorial,0.0
2,C1-C2-C3-C4 133°; C2-C3-C4-N5 66°; C4-N5-O6-H17 -179°; C2 on C3 equatorial; C4 on C3 axial; Cl12 on C11 equatorial,3.4
3,C1-C2-C3-C4 103°; C2-C3-C4-N5 -69°; C4-N5-O6-H17 -179°; C2 on C3 axial; C4 on C3 equatorial; Cl12 on C11 axial,11.8
4,C1-C2-C3-C4 -108°; C2-C3-C4-N5 -22°; C4-N5-O6-H17 -180°; C2 on C3 equatorial; C4 on C3 axial; Cl12 on C11 equatorial,20.3
5,C1-C2-C3-C4 124°; C2-C3-C4-N5 64°; C4-N5-O6-H17 -179°,22.6

### C=C[C@@]1(/C=N\O)CCSC[C@H]1Cl

conformer,shape,relative energy (kJ/mol)
1,C1-C2-C3-C4 -96°; C2-C3-C4-N5 -176°; C4-N5-O6-H17 179°; C2 on C3 axial; C4 on C3 equatorial; Cl12 on C11 equatorial,0.0
2,C1-C2-C3-C4 14°; C2-C3-C4-N5 62°; C4-N5-O6-H17 -180°; C2 on C3 axial; C4 on C3 equatorial; Cl12 on C11 equatorial,3.9
3,C1-C2-C3-C4 15°; C2-C3-C4-N5 -83°; C4-N5-O6-H17 180°; C2 on C3 equatorial; C4 on C3 axial; Cl12 on C11 axial,4.4
4,C1-C2-C3-C4 109°; C2-C3-C4-N5 176°; C4-N5-O6-H17 178°; C2 on C3 axial; C4 on C3 equatorial; Cl12 on C11 equatorial,7.4

### C=C[C@@]1(C=O)CC[C@@H]2CCCN[C@@H]2C1

conformer,shape,relative energy (kJ/mol)
1,C1-C2-C3-C4 94°; C2-C3-C4-O5 116°; C2 on C3 axial; C4 on C3 equatorial; C9 on C8 axial; N12 on C13 equatorial; C7 on C8 equatorial; C14 on C13 axial,0.0
2,C1-C2-C3-C4 112°; C2-C3-C4-O5 96°,9.9
3,C1-C2-C3-C4 22°; C2-C3-C4-O5 -87°,19.0
4,C1-C2-C3-C4 110°; C2-C3-C4-O5 110°,20.1

### C=C[C@@]1(C=O)CC[C@@H]2CCCN[C@H]2C1

conformer,shape,relative energy (kJ/mol)
1,C1-C2-C3-C4 110°; C2-C3-C4-O5 100°; C2 on C3 equatorial; C4 on C3 axial; C9 on C8 equatorial; N12 on C13 equatorial; C7 on C8 equatorial; C14 on C13 equatorial,0.0
2,C1-C2-C3-C4 -109°; C2-C3-C4-O5 -101°; C2 on C3 equatorial; C4 on C3 axial; C9 on C8 equatorial; N12 on C13 equatorial; C7 on C8 equatorial; C14 on C13 equatorial,0.1
3,C1-C2-C3-C4 108°; C2-C3-C4-O5 102°; C2 on C3 equatorial; C4 on C3 axial; C9 on C8 equatorial; N12 on C13 equatorial; C7 on C8 equatorial; C14 on C13 equatorial,3.1
4,C1-C2-C3-C4 -24°; C2-C3-C4-O5 109°; C2 on C3 equatorial; C4 on C3 axial; C9 on C8 equatorial; N12 on C13 equatorial; C7 on C8 equatorial; C14 on C13 equatorial,5.8
5,C1-C2-C3-C4 -116°; C2-C3-C4-O5 114°; C2 on C3 equatorial; C4 on C3 axial; C9 on C8 equatorial; N12 on C13 equatorial; C7 on C8 equatorial; C14 on C13 equatorial,6.0